**Electron affinities of radicals (computed, isolated molecules, 298.15 K, ±1.9 kJ/mol)**

radical,anion,electron affinity (kJ/mol)
CSc1ncccc1[NH],CSc1ncccc1[NH-],188
COCC([NH])CSC,COCC([NH-])CSC,113
[NH]C1=CCCS1(=O)=O,[NH-]C1=CCCS1(=O)=O,206
NC1=CC[CH]S1(=O)=O,NC1=CC[CH-]S1(=O)=O,174